**Proton affinities of CC(C=O)c1ccncc1 (computed, gas phase, 298.15 K, ±2 kJ/mol)**

ion formed: atom; proton affinity (kJ/mol)
- CC(C=O)c1cc[nH+]cc1: N; 942.8
- CC(C=[OH+])c1ccncc1: O; 791.2